Vibrations (calculated, isolated molecules, harmonic):

**CSc1[nH]cnc1/C=C/[C@@H]1C[C@H]2COCC[C@H]21, C13H18N2OS**

Vibrational wavenumbers, cm⁻¹: 21, 36, 49, 53, 106, 118, 128, 144, 160, 180, 238, 264, 279, 304, 352, 376, 392, 427, 465, 485, 508, 526, 558, 652, 666, 701, 716, 729, 778, 812, 844, 847, 862, 885, 909, 922, 954, 961, 975, 977, 992, 997, 1004, 1051, 1059, 1072, 1076, 1117, 1125, 1146, 1171, 1189, 1205, 1208, 1223, 1241, 1261, 1270, 1273, 1303, 1310, 1324, 1330, 1341, 1351, 1359, 1370, 1377, 1391, 1394, 1421, 1458, 1473, 1480, 1489, 1495, 1497, 1508, 1517, 1561, 1712, 2974, 2978, 3036, 3050, 3056, 3058, 3067, 3068, 3087, 3088, 3104, 3126, 3144, 3147, 3151, 3156, 3258, 3667
Zero-point energy: 775.9 kJ/mol
Entropy at 298.15 K (vibrations below 60 cm^-1 counted as 60): 542.9 J/(mol K)
Rotational constants (GHz): 1.044, 0.153, 0.143

**O=CCC(=O)OCCO, C5H8O4**

Vibrational wavenumbers, cm⁻¹: 70, 88, 112, 136, 160, 201, 267, 335, 405, 495, 518, 543, 654, 734, 830, 854, 893, 910, 968, 1030, 1073, 1110, 1138, 1200, 1256, 1290, 1315, 1342, 1404, 1419, 1424, 1440, 1451, 1488, 1508, 1776, 1805, 2967, 3049, 3064, 3082, 3104, 3124, 3157, 3787
Zero-point energy: 352.7 kJ/mol
Entropy at 298.15 K (vibrations below 60 cm^-1 counted as 60): 400.6 J/(mol K)
Rotational constants (GHz): 2.263, 1.403, 1.023

**CS/C=C(/C)c1ccc(N)cc1, C10H13NS**

Vibrational wavenumbers, cm⁻¹: 30, 53, 74, 137, 148, 174, 191, 217, 275, 278, 290, 330, 385, 417, 464, 475, 546, 573, 626, 653, 690, 739, 745, 808, 827, 833, 849, 858, 956, 973, 978, 994, 1031, 1035, 1059, 1094, 1100, 1149, 1204, 1232, 1308, 1314, 1353, 1358, 1376, 1416, 1461, 1478, 1487, 1491, 1496, 1558, 1621, 1652, 1656, 1673, 3032, 3046, 3094, 3123, 3136, 3146, 3150, 3170, 3170, 3191, 3195, 3568, 3670
Zero-point energy: 543.6 kJ/mol
Entropy at 298.15 K (vibrations below 60 cm^-1 counted as 60): 468.9 J/(mol K)
Rotational constants (GHz): 1.473, 0.453, 0.369

**FC(F)(F)Oc1cccc(Cc2ccccc2)c1, C14H11F3O**

Vibrational wavenumbers, cm⁻¹: 8, 17, 18, 44, 70, 97, 184, 206, 258, 276, 316, 346, 375, 409, 448, 466, 488, 509, 551, 561, 628, 628, 635, 643, 698, 712, 716, 749, 778, 817, 832, 858, 887, 899, 926, 931, 943, 987, 993, 995, 1006, 1019, 1020, 1050, 1096, 1106, 1172, 1172, 1179, 1190, 1200, 1210, 1229, 1259, 1273, 1294, 1305, 1333, 1339, 1350, 1366, 1475, 1484, 1493, 1525, 1533, 1633, 1639, 1653, 1659, 3041, 3087, 3169, 3170, 3179, 3187, 3196, 3196, 3201, 3208, 3220
Zero-point energy: 574.3 kJ/mol
Entropy at 298.15 K (vibrations below 60 cm^-1 counted as 60): 514.7 J/(mol K)
Rotational constants (GHz): 0.609, 0.271, 0.215

**CS(=O)(=O)COC(=O)NCBr, C4H8BrNO4S**

Vibrational wavenumbers, cm⁻¹: 25, 32, 65, 80, 102, 200, 214, 229, 267, 283, 325, 357, 402, 457, 509, 566, 580, 611, 686, 698, 788, 793, 864, 950, 969, 1001, 1024, 1080, 1179, 1201, 1246, 1268, 1285, 1309, 1348, 1365, 1391, 1445, 1452, 1463, 1481, 1550, 1814, 3062, 3096, 3142, 3166, 3175, 3184, 3223, 3627
Zero-point energy: 362.6 kJ/mol
Entropy at 298.15 K (vibrations below 60 cm^-1 counted as 60): 470.9 J/(mol K)
Rotational constants (GHz): 1.409, 0.317, 0.289